**Computed conformers (gas phase, atoms numbered as in the SMILES, hydrogens last, ±0.004 eV)**

CP(C)[C@]1(/C=N\c2ncco2)NC[C@H]1NC(=O)NC1CCCCC1:

conformer	shape	relative energy (eV)
1	C1-P2-C4-C5 175°; P2-C4-C5-N6 -152°; C5-N6-C7-N8 -83°; C13-C14-N15-C16 170°; C14-N15-C16-O17 18°; N18 on C19 equatorial; hydrogen bond N15-H···N8 2.02 Å	0.000
2	C1-P2-C4-C5 -121°; P2-C4-C5-N6 100°; C5-N6-C7-N8 -42°; C13-C14-N15-C16 -99°; C14-N15-C16-O17 -10°; N18 on C19 equatorial	0.183
3	C1-P2-C4-C5 48°; P2-C4-C5-N6 -112°; C5-N6-C7-N8 64°; C13-C14-N15-C16 -75°; C14-N15-C16-O17 155°; N18 on C19 equatorial	0.272
4	C1-P2-C4-C5 -61°; P2-C4-C5-N6 -106°; C5-N6-C7-N8 60°; C13-C14-N15-C16 -177°; C14-N15-C16-O17 12°; N18 on C19 equatorial	0.281
5	C1-P2-C4-C5 175°; P2-C4-C5-N6 -152°; C5-N6-C7-N8 -83°; C13-C14-N15-C16 169°; C14-N15-C16-O17 16°; hydrogen bond N15-H···N8 2.03 Å	0.281

CP(C)[C@]1(/C=N\c2ncco2)NC[C@@H]1NC(=O)NC1CCCCC1:

conformer	shape	relative energy (eV)
1	C1-P2-C4-C5 -29°; P2-C4-C5-N6 -114°; C5-N6-C7-N8 33°; C13-C14-N15-C16 -179°; C14-N15-C16-O17 -11°; N18 on C19 equatorial; hydrogen bond N12-H···N8 2.03 Å	0.000
2	C1-P2-C4-C5 -39°; P2-C4-C5-N6 -96°; C5-N6-C7-N8 -55°; C13-C14-N15-C16 -179°; C14-N15-C16-O17 152°; N18 on C19 equatorial; hydrogen bond N12-H···N8 2.05 Å	0.045
3	C1-P2-C4-C5 -173°; P2-C4-C5-N6 -61°; C5-N6-C7-N8 -51°; C13-C14-N15-C16 -28°; C14-N15-C16-O17 174°; N18 on C19 equatorial; hydrogen bond N12-H···N8 2.07 Å; hydrogen bond N18-H···N12 1.99 Å	0.247
4	C1-P2-C4-C5 -50°; P2-C4-C5-N6 -155°; C5-N6-C7-N8 -73°; C13-C14-N15-C16 -179°; C14-N15-C16-O17 158°	0.260
5	C1-P2-C4-C5 63°; P2-C4-C5-N6 56°; C5-N6-C7-N8 48°; C13-C14-N15-C16 60°; C14-N15-C16-O17 -13°; hydrogen bond N15-H···N8 2.09 Å	0.269